**Calculated geometry (gas phase, Å, at the energy minimum)**

35
C12H20F2O
H 0.347 2.663 -1.531
C -1.717 2.516 -2.166
H 2.808 -1.126 0.589
H -2.464 1.732 -2.291
H -0.950 -1.405 0.937
H 1.461 1.307 0.239
H 0.309 -1.117 -1.135
C 0.692 0.528 0.226
F -0.462 -1.081 4.138
C 0.687 -2.449 1.886
H -2.449 3.697 -3.830
H 0.146 -3.336 2.217
C -1.191 -1.212 2.991
H -1.895 -0.382 2.946
C -1.514 3.267 -3.473
C -0.281 -1.270 1.790
C 1.175 -0.583 -0.731
H 1.410 -0.009 2.180
C 2.120 -1.613 -0.107
H 1.663 -0.112 -1.584
F -1.907 -2.363 3.117
C 1.399 -2.775 0.578
H -0.109 0.853 2.170
H -1.133 2.606 -4.252
C 0.455 0.070 1.661
C -0.566 1.161 -0.352
H -0.799 4.081 -3.351
C -0.425 1.898 -1.665
H 1.423 -2.223 2.661
H -0.018 1.203 -2.405
O -1.637 1.072 0.213
H -2.112 3.187 -1.402
H 2.737 -2.030 -0.905
H 2.120 -3.571 0.773
H 0.673 -3.185 -0.130

Structure: CCCC(=O)[C@@H]1CCCC[C@@H](C(F)F)C1